Geometry and vibrations (calculated, isolated molecules, Å, at the energy minimum)

C[Si](C)(CCS[C@]12CCCOCC[C@H]1CCS2)c1cn[nH]c1, C16H28N2OS2Si

Vibrational wavenumbers, cm⁻¹: 17, 26, 47, 55, 60, 80, 93, 101, 114, 124, 134, 158, 171, 177, 180, 191, 200, 226, 230, 248, 258, 277, 298, 304, 305, 325, 356, 385, 423, 428, 453, 470, 504, 549, 585, 598, 645, 653, 658, 666, 688, 697, 709, 713, 753, 756, 762, 782, 807, 828, 830, 846, 862, 871, 885, 887, 889, 908, 912, 955, 956, 976, 986, 992, 1022, 1041, 1044, 1061, 1073, 1093, 1098, 1131, 1132, 1144, 1157, 1168, 1178, 1195, 1206, 1209, 1245, 1258, 1271, 1284, 1284, 1286, 1293, 1296, 1308, 1311, 1321, 1336, 1343, 1355, 1360, 1373, 1387, 1401, 1403, 1407, 1428, 1457, 1462, 1465, 1468, 1474, 1477, 1481, 1485, 1487, 1490, 1498, 1503, 1506, 1527, 1563, 2998, 3003, 3020, 3023, 3026, 3033, 3033, 3044, 3057, 3057, 3066, 3067, 3070, 3071, 3076, 3086, 3100, 3104, 3106, 3110, 3111, 3113, 3114, 3128, 3130, 3222, 3240, 3682
Zero-point energy: 11.602 eV
Entropy at 298.15 K (vibrations below 60 cm^-1 counted as 60): 687.8 J/(mol K)
Rotational constants (GHz): 0.370, 0.147, 0.125

50
C[Si](C)(CCS[C@]12CCCOCC[C@H]1CCS2)c1cn[nH]c1 C16H28N2OS2Si
H 3.667 0.054 0.799
C -1.502 -2.776 1.508
C -2.004 1.029 -0.599
H 1.056 3.836 0.733
H 2.404 4.386 -1.175
H 2.647 -0.742 -3.318
C 0.958 1.948 -0.342
N 0.024 -4.359 1.613
H 0.847 5.052 -1.687
H -0.554 -0.524 -0.230
S 1.342 2.956 -2.778
C 1.366 4.143 -1.396
C -1.975 0.010 2.665
H -2.249 -0.445 3.618
H -1.798 1.651 0.274
C 2.601 0.270 0.664
H -3.031 -4.245 2.259
Si -2.350 -1.152 1.247
C 0.682 3.448 -0.216
C -0.163 -3.063 1.288
C 0.960 0.280 -2.479
H -0.389 3.632 -0.262
C -2.019 -4.014 1.971
H 3.078 1.801 -0.809
H -4.717 -0.475 0.970
H 0.313 1.396 0.343
H 2.128 0.261 1.648
H -4.583 -1.861 2.046
H 0.678 0.408 -3.526
H -3.072 1.130 -0.806
S -1.249 1.823 -2.054
C -1.638 -0.425 -0.332
H -2.520 0.952 2.574
H 0.648 -2.447 0.928
H 2.725 2.367 0.800
O 1.985 -0.788 -0.043
H -4.444 -2.086 0.302
C 2.414 1.646 0.040
C 2.646 -1.153 -1.244
H 0.874 -4.889 1.564
C -4.193 -1.419 1.127
H -1.922 -1.049 -1.184
C 0.572 1.612 -1.803
N -1.099 -4.969 2.034
H 3.096 0.654 -2.385
H 3.716 -1.283 -1.050
H 0.306 -0.501 -2.096
H 2.228 -2.127 -1.502
H -0.908 0.239 2.704
C 2.413 -0.192 -2.404

C[Si](C)(CCS[C@]12CCCOCC[C@@H]1CCS2)c1cn[nH]c1, C16H28N2OS2Si

Vibrational wavenumbers, cm⁻¹: 9, 12, 21, 28, 56, 60, 70, 86, 106, 114, 126, 159, 162, 170, 175, 186, 197, 200, 211, 239, 243, 279, 291, 298, 303, 313, 348, 392, 425, 435, 451, 486, 512, 530, 538, 539, 602, 647, 654, 658, 687, 698, 718, 728, 731, 763, 783, 790, 801, 811, 828, 835, 840, 862, 876, 885, 910, 913, 928, 953, 969, 984, 987, 1017, 1021, 1041, 1063, 1064, 1070, 1093, 1113, 1120, 1144, 1151, 1166, 1166, 1186, 1192, 1202, 1220, 1225, 1254, 1280, 1280, 1289, 1291, 1292, 1294, 1299, 1305, 1319, 1332, 1336, 1366, 1375, 1382, 1386, 1400, 1401, 1404, 1424, 1455, 1459, 1463, 1470, 1473, 1480, 1485, 1487, 1490, 1492, 1499, 1501, 1506, 1531, 1566, 2987, 3018, 3026, 3026, 3029, 3031, 3035, 3036, 3041, 3053, 3058, 3063, 3070, 3072, 3077, 3084, 3089, 3093, 3095, 3103, 3107, 3108, 3111, 3113, 3127, 3239, 3255, 3684
Zero-point energy: 11.578 eV
Entropy at 298.15 K (vibrations below 60 cm^-1 counted as 60): 703.4 J/(mol K)
Rotational constants (GHz): 0.456, 0.089, 0.086

50
C[Si](C)(CCS[C@]12CCCOCC[C@@H]1CCS2)c1cn[nH]c1 C16H28N2OS2Si
C -1.288 -0.371 -1.690
C 1.872 0.839 5.711
H 2.425 2.128 7.300
H 0.386 -2.314 -4.023
H 0.697 -0.166 -2.505
H -4.232 -0.963 -0.001
C -3.629 0.354 -1.639
C -0.069 -0.940 -2.446
H 1.219 -0.476 0.024
N 3.420 2.461 5.562
H 0.864 -0.102 -4.942
S -2.159 -1.789 -0.928
Si 1.811 -0.335 3.044
H 0.355 -1.727 -1.819
H -0.862 2.514 -4.710
H 1.347 -2.290 4.496
H -0.105 1.024 2.344
H 0.040 1.469 -3.618
N 2.528 1.832 6.348
H 1.130 0.246 6.217
C 3.312 -1.033 2.180
S -0.728 0.852 -0.440
C 0.776 -1.710 3.770
C 0.349 -0.161 0.601
C -0.333 -1.510 -3.842
H -3.484 1.107 -0.865
C -3.812 -1.024 -1.001
H -2.608 -0.400 -3.348
H 3.944 -1.576 2.883
H -1.321 -1.971 -3.891
C 3.311 1.837 4.396
C 0.778 0.647 1.820
H -0.109 -1.315 4.271
H 3.027 -1.721 1.383
C 2.347 0.793 4.412
C -0.910 1.582 -4.145
H 3.915 -0.239 1.736
H 0.434 -2.395 2.993
H 3.934 2.156 3.576
H -4.447 -1.664 -1.610
H -0.235 -1.063 -5.935
H -2.958 1.979 -3.692
C -2.065 1.642 -3.160
O -1.094 0.523 -5.073
C -0.147 -0.525 -4.992
H 1.344 1.529 1.505
C -2.394 0.294 -2.532
H -1.846 2.390 -2.395
H -0.218 -1.048 0.889
H -4.511 0.631 -2.217